Tautomers, computed (isolated molecules, 298.15 K, machine-learned potential, ±0.02 eV)

tautomer A,tautomer B,ΔH (A to B) (eV),ΔG (A to B) (eV)
CC(C)CC(C)C(=O)NCC=O,CC(C)CC(C)C(O)=NC=CO,0.730,0.752
CC(C)CC(C)C(=O)NCC=O,CC(C)CC(C)C(=O)NC=CO,0.203,0.255
CC(C)CC(C)C(=O)NCC=O,CC(CC(C)C)=C(O)NCC=O,1.118,1.138
CC(C)CC(C)C(=O)NCC=O,CC(C)CC(C)C(O)=NCC=O,0.689,0.709
COC(=O)C1CC(Cl)CCC1=O,COC(=O)C1CC(Cl)CC=C1O,0.379,0.396
COC(=O)C1CC(Cl)CCC1=O,COC(=O)C1=C(O)CCC(Cl)C1,-0.122,-0.087
COC(=O)C1CC(Cl)CCC1=O,COC(O)=C1CC(Cl)CC=C1O,1.207,1.197
O=[N+]([O-])C1CCN(F)C1,[O-][N+](O)=C1CCN(F)C1,0.506,0.500
ON=Cc1ccccn1,O=NC=C1C=CC=CN1,0.911,0.934
ON=Cc1ccccn1,ON=C=C1C=CC=CN1,1.858,1.821
ON=Cc1ccccn1,O=NCc1ccccn1,0.796,0.771
CC(=O)Nc1ccc2c(F)c[nH]c2c1,C=C(O)Nc1ccc2c(F)c[nH]c2c1,1.088,1.109
CC(=O)Nc1ccc2c(F)c[nH]c2c1,CC(O)=Nc1ccc2c(F)c[nH]c2c1,0.468,0.488
CC(=O)Nc1coc(C(C)(C)C)n1,CC(O)=Nc1coc(C(C)(C)C)n1,0.290,0.330
CC(=O)Nc1coc(C(C)(C)C)n1,C=C(O)Nc1coc(C(C)(C)C)n1,1.114,1.126
CC(=O)OC(O)C(=O)OC[N+](=O)[O-],C=C(O)OC(O)C(=O)OC=[N+]([O-])O,1.879,1.861
CC(=O)OC(O)C(=O)OC[N+](=O)[O-],C=C(O)OC(O)C(=O)OC[N+](=O)[O-],1.142,1.141
CC(=O)OC(O)C(=O)OC[N+](=O)[O-],CC(=O)OC(O)=C(O)OC[N+](=O)[O-],1.087,1.090
CC(=O)OC(O)C(=O)OC[N+](=O)[O-],C=C(O)OC(=O)C(O)OC=[N+]([O-])O,1.741,1.782
CC(=O)CC=CC(=O)CC1CC1,CC(=O)C=CCC(O)=CC1CC1,0.303,0.352
CC(=O)CC=CC(=O)CC1CC1,C=C(O)C=CCC(=O)CC1CC1,0.462,0.489
CC(=O)CC=CC(=O)CC1CC1,C=C(O)C=CC=C(O)CC1CC1,0.628,0.669
CC(=O)CC=CC(=O)CC1CC1,CC(=O)CC=CC(O)=CC1CC1,0.310,0.319